Binding of pairs of molecules (calculated, gas phase, best geometry found, against the relaxed molecules far apart, from a machine-learned potential, ±0.1 kcal/mol):

pair: energy gained on contact (kcal/mol)
- CS(C)(=O)=O with OCCO: 8.5
- C=C[C@@H](Br)CO with O=c1cccc[nH]1: 11.0